Relaxed molecules, calculated positions (Å). Atoms in the order of the SMILES, hydrogens last

atom x y z
C1 1.10 -2.95 1.23
C2 0.97 -1.46 1.26
O3 1.41 -0.72 2.09
O4 0.24 -1.03 0.18
C5 0.03 0.32 0.07
C6 -0.67 0.80 -0.94
C7 -0.90 2.25 -1.08
O8 -2.24 2.49 -1.28
Br9 0.14 2.92 -2.66
H10 0.11 -3.40 1.26
H11 1.69 -3.28 2.08
H12 1.57 -3.25 0.30
H13 0.48 0.92 0.85
H14 -1.10 0.15 -1.70
H15 -0.47 2.82 -0.26
H16 -2.37 3.44 -1.40

SMILES: CC(=O)O/C=C/[C@H](O)Br


atom x y z
C1 -3.83 -1.54 -0.30
P2 -3.21 0.19 -0.38
C3 -2.77 0.40 1.39
C4 -1.57 -0.10 -1.07
C5 -1.15 0.63 -2.11
O6 0.03 0.58 -2.75
C7 0.97 -0.40 -2.30
C8 1.59 -0.05 -0.98
C9 1.81 -1.02 -0.01
C10 2.41 -0.71 1.21
C11 2.80 0.60 1.48
N12 3.44 0.91 2.68
C13 2.58 1.58 0.51
C14 1.99 1.26 -0.70
H15 -3.11 -2.20 0.17
H16 -4.76 -1.56 0.26
H17 -4.03 -1.90 -1.31
H18 -2.26 1.35 1.53
H19 -2.10 -0.40 1.73
H20 -3.67 0.39 2.00
H21 -0.92 -0.83 -0.60
H22 -1.79 1.39 -2.55
H23 1.72 -0.43 -3.09
H24 0.48 -1.38 -2.24
H25 1.50 -2.05 -0.20
H26 2.57 -1.49 1.94
H27 3.24 0.28 3.44
H28 3.35 1.87 2.96
H29 2.88 2.60 0.71
H30 1.82 2.03 -1.43

SMILES: CP(C)/C=C/OCc1ccc(N)cc1


atom x y z
N1 2.51 -4.06 -1.43
C2 1.56 -3.41 -1.50
C3 0.37 -2.57 -1.57
C4 0.71 -1.10 -1.32
C5 -0.50 -0.21 -1.43
O6 -1.58 -0.64 -1.77
C7 -0.30 1.24 -1.05
C8 -0.37 1.37 0.45
C9 -1.58 1.18 1.13
C10 -1.60 1.28 2.51
N11 -0.52 1.56 3.25
C12 0.63 1.74 2.60
C13 0.75 1.66 1.22
H14 -0.36 -2.91 -0.84
H15 -0.09 -2.68 -2.55
H16 1.16 -0.97 -0.34
H17 1.46 -0.75 -2.04
H18 -1.10 1.82 -1.52
H19 0.66 1.60 -1.40
H20 -2.48 0.94 0.58
H21 -2.52 1.13 3.05
H22 1.49 1.96 3.22
H23 1.71 1.82 0.75

SMILES: N#CCCC(=O)Cc1ccncc1


atom x y z
C1 -1.20 -1.72 1.97
C2 0.00 -1.77 1.41
C3 0.31 -1.24 0.05
O4 -0.84 -0.78 -0.61
C5 -0.59 0.33 -1.48
C6 -0.35 1.57 -0.70
C7 0.74 2.34 -0.84
C8 1.00 3.59 -0.08
C9 0.01 4.03 0.97
O10 2.01 4.23 -0.31
S11 1.11 -2.53 -1.01
C12 -0.19 -3.76 -0.88
O13 2.28 -3.03 -0.25
H14 -2.04 -1.27 1.46
H15 -1.36 -2.13 2.96
H16 0.85 -2.22 1.91
H17 1.08 -0.47 0.11
H18 -1.49 0.42 -2.08
H19 0.25 0.11 -2.14
H20 -1.11 1.83 0.03
H21 1.51 2.08 -1.56
H22 -0.14 3.24 1.71
H23 0.39 4.92 1.45
H24 -0.95 4.24 0.51
H25 -0.25 -4.10 0.16
H26 0.09 -4.58 -1.53
H27 -1.13 -3.31 -1.20

SMILES: C=C[C@H](OC/C=C/C(C)=O)[S@](C)=O


atom x y z
C1 1.63 -1.26 1.67
C2 0.21 -0.82 1.38
O3 -0.68 -1.09 2.17
C4 -0.05 -0.07 0.14
C5 0.96 0.23 -0.73
N6 0.72 0.91 -1.85
C7 -0.57 1.38 -2.22
O8 -0.66 2.01 -3.25
N9 -1.59 1.08 -1.37
C10 -1.36 0.41 -0.26
N11 -2.41 0.15 0.52
H12 1.63 -1.76 2.63
H13 2.30 -0.40 1.72
H14 1.99 -1.94 0.91
H15 1.99 -0.07 -0.55
H16 1.46 1.13 -2.50
H17 -3.31 0.48 0.22
H18 -2.27 -0.37 1.38

SMILES: CC(=O)c1c[nH]c(=O)nc1N


atom x y z
C1 1.73 0.37 -0.40
S2 0.30 0.07 -1.45
O3 0.32 1.11 -2.50
C4 -0.92 0.74 -0.25
N5 -1.51 0.23 0.74
C6 -1.29 -1.09 1.20
F7 -0.27 -1.77 0.54
H8 1.70 -0.29 0.46
H9 2.60 0.16 -1.01
H10 1.73 1.42 -0.10
H11 -1.15 1.76 -0.57
H12 -1.03 -1.05 2.26
H13 -2.21 -1.66 1.07

SMILES: C[S@](=O)/C=N\CF


atom x y z
C1 -0.41 -1.13 -2.38
C2 -0.85 -0.58 -1.05
O3 -1.67 -1.14 -0.36
C4 -0.19 0.72 -0.62
C5 -0.44 1.08 0.84
C6 0.13 0.08 1.83
F7 -0.16 0.51 3.11
C8 1.63 -0.04 1.72
O9 2.18 -0.60 0.80
H10 -0.39 -0.35 -3.14
H11 -1.06 -1.94 -2.68
H12 0.62 -1.50 -2.28
H13 0.87 0.66 -0.85
H14 -0.60 1.50 -1.26
H15 -1.51 1.13 1.03
H16 -0.02 2.06 1.05
H17 -0.32 -0.90 1.68
H18 2.20 0.43 2.55

SMILES: CC(=O)CC[C@H](F)C=O


atom x y z
C1 -3.01 -0.13 -0.15
C2 -2.37 -1.00 -0.93
C3 -1.36 -1.99 -0.43
C4 0.02 -1.69 -0.95
C5 0.68 -2.50 -1.77
C6 0.61 -0.38 -0.53
O7 0.63 -0.34 0.90
C8 1.07 0.80 1.46
C9 1.49 1.89 0.82
C10 1.94 3.08 1.58
F11 1.92 2.90 2.91
F12 3.20 3.44 1.25
F13 1.17 4.16 1.33
H14 -3.73 0.58 -0.56
H15 -2.84 -0.10 0.92
H16 -2.56 -0.99 -2.00
H17 -1.64 -3.00 -0.75
H18 -1.35 -1.97 0.66
H19 1.68 -2.26 -2.12
H20 0.25 -3.43 -2.11
H21 1.63 -0.27 -0.91
H22 0.00 0.45 -0.89
H23 1.05 0.74 2.53
H24 1.53 2.00 -0.25

SMILES: C=CCC(=C)CO/C=C/C(F)(F)F